**Bond strengths (calculated, gas phase, 298.15 K, ±0.02 eV)**

O=C(O)CCl:

bond	radicals formed	bond dissociation enthalpy (eV)
O-H	[O]C(=O)CCl + hydrogen atom ([H])	4.772
C-O	O=[C]CCl + hydroxyl radical ([OH])	4.654
C-H	O=C(O)[CH]Cl + hydrogen atom ([H])	3.965
C-C	O=[C]O + [CH2]Cl	3.754
C-Cl	[CH2]C(=O)O + chlorine atom ([Cl])	3.290

O=C(O)COC(F)(F)F:

bond	radicals formed	bond dissociation enthalpy (eV)
C-F	O=C(O)CO[C](F)F + fluorine atom ([F])	5.530
O-H	[O]C(=O)COC(F)(F)F + hydrogen atom ([H])	4.836
C-O	O=[C]COC(F)(F)F + hydroxyl radical ([OH])	4.725
C-O	[O]CC(=O)O + F[C](F)F	4.473
C-H	O=C(O)[CH]OC(F)(F)F + hydrogen atom ([H])	4.003
C-O	[CH2]C(=O)O + [O]C(F)(F)F	3.885
C-C	O=[C]O + [CH2]OC(F)(F)F	3.828

O=C(O)Cc1ccncc1:

bond	radicals formed	bond dissociation enthalpy (eV)
C-H	O=C(O)Cc1[c]cncc1 + hydrogen atom ([H])	4.907
O-H	[O]C(=O)Cc1ccncc1 + hydrogen atom ([H])	4.753
C-O	O=[C]Cc1ccncc1 + hydroxyl radical ([OH])	4.722
C-H	O=C(O)Cc1c[c]ncc1 + hydrogen atom ([H])	4.651
C-C	[CH2]C(=O)O + [c]1ccncc1	4.217
C-H	O=C(O)[CH]c1ccncc1 + hydrogen atom ([H])	3.709
C-C	O=[C]O + [CH2]c1ccncc1	3.463